Geometry (calculated, isolated molecules, Å, at the energy minimum)

**Nc1ccc([C@@H]2C=CCC[C@H]2[C@@H]2CO2)cc1, C14H17NO**

33
C14H17NO
N 3.326 3.756 -0.823
C 2.350 2.753 -0.850
C 1.084 2.975 -0.313
C 0.136 1.957 -0.291
C 0.421 0.692 -0.800
C -0.564 -0.459 -0.739
C -1.995 0.003 -0.750
C -2.808 -0.058 0.307
C -2.387 -0.586 1.647
C -0.872 -0.753 1.746
C -0.288 -1.368 0.477
C -0.833 -2.748 0.229
C -0.131 -3.934 0.716
O -0.064 -3.562 -0.665
C 1.692 0.481 -1.339
C 2.644 1.488 -1.365
H 2.949 4.689 -0.808
H 4.023 3.664 -1.544
H 0.838 3.949 0.091
H -0.843 2.156 0.123
H -0.397 -1.066 -1.635
H -2.365 0.417 -1.681
H -3.832 0.282 0.205
H -2.892 -1.540 1.832
H -2.738 0.087 2.431
H -0.410 0.225 1.895
H -0.616 -1.365 2.612
H 0.795 -1.470 0.586
H -1.902 -2.825 0.061
H 0.794 -3.802 1.265
H -0.679 -4.845 0.916
H 1.939 -0.492 -1.747
H 3.623 1.298 -1.789

Rotational constants (GHz): 0.983, 0.320, 0.271

**Nc1ccc([C@@H]2C=CCC[C@H]2[C@H]2CO2)cc1, C14H17NO**

33
C14H17NO
N -3.561 3.167 0.835
C -2.378 2.434 0.702
C -1.761 1.866 1.816
C -0.619 1.088 1.668
C -0.059 0.849 0.416
C 1.142 -0.053 0.250
C 2.199 0.580 -0.618
C 2.890 -0.075 -1.554
C 2.728 -1.542 -1.825
C 1.963 -2.233 -0.703
C 0.731 -1.425 -0.311
C -0.111 -2.178 0.677
C -1.568 -2.095 0.673
O -0.898 -3.249 0.147
C -0.680 1.425 -0.693
C -1.822 2.202 -0.558
H -3.717 3.831 0.095
H -3.674 3.600 1.737
H -2.178 2.033 2.801
H -0.157 0.656 2.547
H 1.569 -0.212 1.249
H 2.380 1.637 -0.461
H 3.614 0.469 -2.149
H 2.205 -1.682 -2.776
H 3.711 -2.000 -1.952
H 2.611 -2.334 0.173
H 1.662 -3.237 -1.003
H 0.121 -1.260 -1.206
H 0.380 -2.425 1.616
H -2.049 -1.467 -0.067
H -2.122 -2.267 1.586
H -0.263 1.263 -1.680
H -2.289 2.634 -1.435

Rotational constants (GHz): 0.886, 0.361, 0.289

**CC(=O)O[C@@H]1CCCC[C@@H]1N(C)C, C10H19NO2**

32
C10H19NO2
C -0.122 -0.023 -3.501
C 0.758 0.226 -2.311
O 1.878 0.668 -2.359
O 0.132 -0.125 -1.175
C 0.885 0.034 0.051
C 1.703 -1.226 0.298
C 0.808 -2.444 0.500
C -0.214 -2.202 1.607
C -1.036 -0.944 1.336
C -0.122 0.266 1.182
N -0.863 1.523 1.158
C -0.005 2.682 1.302
C -1.797 1.720 0.063
H -1.144 0.280 -3.291
H -0.126 -1.091 -3.716
H 0.271 0.512 -4.358
H 1.544 0.891 -0.072
H 2.389 -1.372 -0.537
H 2.313 -1.060 1.190
H 1.420 -3.318 0.730
H 0.281 -2.661 -0.432
H 0.308 -2.091 2.563
H -0.874 -3.064 1.707
H -1.734 -0.748 2.150
H -1.620 -1.090 0.426
H 0.491 0.320 2.090
H -0.622 3.561 1.488
H 0.609 2.888 0.413
H 0.660 2.546 2.155
H -1.307 1.974 -0.887
H -2.398 0.828 -0.092
H -2.466 2.539 0.325

Rotational constants (GHz): 0.877, 0.737, 0.522

**CCOC[Si@@](C)(c1nnn[nH]1)[C@@H](Cl)C(=O)Nc1ccnnc1, C11H16ClN7O2Si**

38
C11H16ClN7O2Si
C 0.435 3.776 -3.742
C 1.507 3.544 -2.699
O 1.281 2.359 -1.935
C 0.282 2.523 -0.925
Si -0.051 0.796 -0.265
C -1.027 -0.237 -1.446
C 1.654 0.073 0.047
N 1.984 -0.763 1.022
N 3.320 -0.989 0.913
N 3.809 -0.327 -0.077
N 2.783 0.338 -0.626
C -0.887 0.842 1.433
Cl -2.076 2.166 1.379
C -1.576 -0.480 1.769
O -2.776 -0.624 1.736
N -0.674 -1.469 2.053
C -0.973 -2.813 2.275
C -2.237 -3.357 2.398
C -2.292 -4.732 2.622
N -1.240 -5.536 2.721
N -0.020 -5.001 2.603
C 0.108 -3.702 2.392
H -0.540 3.953 -3.291
H 0.687 4.651 -4.340
H 0.362 2.916 -4.404
H 2.474 3.401 -3.179
H 1.588 4.396 -2.018
H 0.634 3.207 -0.144
H -0.637 2.947 -1.339
H -2.050 0.137 -1.507
H -0.585 -0.206 -2.441
H -1.067 -1.276 -1.117
H 2.894 0.981 -1.396
H -0.161 1.085 2.208
H 0.318 -1.255 1.961
H -3.128 -2.759 2.326
H -3.249 -5.225 2.729
H 1.126 -3.340 2.306

Rotational constants (GHz): 0.382, 0.146, 0.118

**CCOC[Si@@](C)(c1nnn[nH]1)[C@H](Cl)C(=O)Nc1ccnnc1, C11H16ClN7O2Si**

38
C11H16ClN7O2Si
C 1.593 0.218 2.551
C 1.301 -1.109 1.896
O 0.379 -0.901 0.834
C 0.030 -2.112 0.183
Si -1.427 -1.739 -0.933
C -1.956 -3.189 -1.947
C -2.866 -1.219 0.133
N -3.700 -2.108 0.659
N -4.584 -1.404 1.411
N -4.323 -0.139 1.358
N -3.253 -0.009 0.567
C -0.926 -0.286 -2.072
Cl 0.303 -0.941 -3.211
C -0.483 0.949 -1.314
O -1.319 1.563 -0.668
N 0.823 1.292 -1.398
C 1.502 2.243 -0.635
C 2.880 2.300 -0.723
C 3.533 3.230 0.073
N 2.910 4.061 0.907
N 1.583 4.015 0.978
C 0.890 3.150 0.241
H 2.084 0.897 1.857
H 0.670 0.682 2.894
H 2.248 0.073 3.409
H 0.862 -1.811 2.613
H 2.214 -1.565 1.497
H 0.883 -2.519 -0.377
H -0.271 -2.876 0.912
H -1.118 -3.646 -2.469
H -2.705 -2.896 -2.683
H -2.414 -3.927 -1.288
H -2.830 0.884 0.349
H -1.778 0.012 -2.681
H 1.396 0.688 -1.967
H 3.435 1.640 -1.376
H 4.610 3.318 0.056
H -0.178 3.181 0.362

Rotational constants (GHz): 0.363, 0.169, 0.148

**CC(=O)Cc1ncccc1NC(C)=O, C10H12N2O2**

26
C10H12N2O2
C 2.240 -1.000 -2.402
C 0.866 -0.541 -2.022
O -0.116 -1.253 -2.124
C 0.749 0.854 -1.439
C 0.907 0.790 0.063
N 2.087 1.179 0.546
C 2.257 1.181 1.870
C 1.261 0.803 2.757
C 0.039 0.371 2.264
C -0.144 0.340 0.882
N -1.313 -0.136 0.271
C -2.549 -0.249 0.852
C -3.601 -0.850 -0.048
O -2.798 0.107 1.988
H 2.586 -0.417 -3.256
H 2.927 -0.797 -1.580
H 2.233 -2.056 -2.652
H -0.228 1.258 -1.703
H 1.536 1.499 -1.821
H 3.225 1.509 2.224
H 1.439 0.839 3.822
H -0.761 0.066 2.917
H -1.208 -0.508 -0.664
H -4.414 -0.135 -0.150
H -3.222 -1.114 -1.032
H -4.000 -1.739 0.436

Rotational constants (GHz): 0.823, 0.634, 0.382